## Heats of reaction (computed, gas phase, 298.15 K, from a machine-learned potential, ±0.02 eV)

reaction                               reaction enthalpy (eV)  ΔG (eV)
C=CC(C#N)OC#N + C ⇌ C=C + CC(C#N)OC#N  0.122                   0.089